## Calculated conformers of CN[C@@](C)(c1ccc2sncc2c1)[C@H]1CNCCO[C@@H]1C(C)(C)C (gas phase, atoms numbered as in the SMILES, hydrogens last, from a machine-learned potential, ±0.004 eV)

conformer  shape                                                                                                        ΔE (eV)
1          C1-N2-C3-C4 -56°; N2-C3-C5-C6 20°; N2-C3-C14-C15 -72°; O19-C20-C21-C22 58°; hydrogen bond N2-H···N16 2.09 Å  0.000
2          C1-N2-C3-C4 27°; N2-C3-C5-C6 41°; N2-C3-C14-C15 48°; O19-C20-C21-C22 176°                                    0.281
3          C1-N2-C3-C4 -62°; N2-C3-C5-C6 43°; N2-C3-C14-C15 40°; O19-C20-C21-C22 -88°                                   0.314